## Computed tautomers (isolated molecules, 298.15 K, ±1.9 kJ/mol)

tautomer A: tautomer B, ΔH (A to B) (kJ/mol), ΔG (A to B) (kJ/mol)
C=CC=C(O)OCN(C)C: C=CCC(=O)OCN(C)C, -84, -84